## Geometry and vibrations (computed, gas phase, Å, at the energy minimum)

### OCC[C@@H]1CCC[C@@H]2NCNC[C@H]12, C10H20N2O

33
OCC[C@@H]1CCC[C@@H]2NCNC[C@H]12
H -1.4609 -2.4649 1.0103
C 2.6383 0.9835 -1.1267
C -0.6379 -1.8696 0.6096
H 0.1894 -3.4836 -0.5655
C 0.5213 -0.1635 -1.4901
H 1.2100 1.4806 -2.4729
O -3.2868 1.6690 0.7588
H 3.1850 0.0764 -0.8680
H -2.4725 -0.5375 2.0838
H -0.8940 0.0869 2.5252
C -1.1064 -0.4251 0.4375
H -0.9877 -2.4966 -1.4126
N 2.1915 1.5884 0.1195
H -1.9309 -0.4585 -0.2881
H 0.1661 -1.9109 1.3507
C -0.0104 0.4554 -0.1826
C -2.2073 1.5375 1.6732
H 3.3358 1.6615 -1.6140
H 1.2891 -1.9973 -2.2676
H -1.4101 2.2444 1.4237
C -1.6662 0.1204 1.7515
H -2.9594 1.4748 -0.1211
C 0.9678 -1.6102 -1.3007
N 1.6009 0.6294 -2.0868
H 1.6329 -0.1450 1.1058
C 1.1580 0.7747 0.7566
H -0.4541 1.4227 -0.4562
H 1.8359 -1.6544 -0.6393
C -0.1509 -2.4573 -0.7083
H 1.8147 2.5097 -0.0745
H -0.2988 -0.1741 -2.2154
H 0.8073 1.3014 1.6436
H -2.6097 1.8317 2.6404

Harmonic vibrations (cm^-1): 57, 83, 136, 170, 173, 195, 240, 262, 301, 330, 339, 378, 413, 421, 466, 508, 531, 558, 595, 637, 773, 775, 812, 824, 857, 888, 896, 919, 934, 978, 988, 1001, 1018, 1040, 1057, 1068, 1087, 1116, 1117, 1138, 1150, 1168, 1172, 1196, 1202, 1232, 1238, 1270, 1284, 1310, 1328, 1333, 1340, 1356, 1367, 1378, 1378, 1386, 1391, 1396, 1405, 1413, 1418, 1426, 1482, 1484, 1490, 1493, 1496, 1502, 1507, 1514, 1520, 2965, 2976, 3015, 3016, 3018, 3022, 3028, 3040, 3046, 3062, 3068, 3076, 3079, 3092, 3096, 3104, 3117, 3493, 3504, 3843
Zero-point energy: 8.293 eV
Entropy at 298.15 K (vibrations below 60 cm^-1 counted as 60): 450.6 J/(mol K)
Rotational constants (GHz): 1.087, 0.606, 0.475

### Clc1ccc(/C=C/Oc2ccccc2)cc1, C14H11ClO

27
Clc1ccc(/C=C/Oc2ccccc2)cc1
H 4.5990 -3.0341 1.1319
H -0.8402 1.6869 1.0645
C 2.4458 -0.7212 -1.0859
C -4.5281 1.8100 -0.0852
Cl 6.3080 -1.6109 -0.6343
C -2.6232 2.8832 0.9115
C -3.9512 2.9297 0.5096
H 2.1438 -2.9729 1.4181
C 0.3694 -1.4799 0.1103
H -0.0651 0.4413 -0.7162
C -3.7823 0.6584 -0.2878
C 3.9915 -2.3856 0.5186
C -0.4233 -0.4691 -0.2505
C 1.8155 -1.5079 -0.1146
C 4.5890 -1.5748 -0.4352
C -2.4505 0.6288 0.1124
H 1.8556 -0.0985 -1.7435
H -4.5340 3.8261 0.6615
H -4.2085 -0.2180 -0.7534
C 2.6117 -2.3470 0.6701
H 4.3041 -0.1362 -1.9963
C -1.8640 1.7311 0.7226
H -2.1696 3.7420 1.3857
C 3.8235 -0.7439 -1.2439
H -0.0786 -2.3220 0.6227
O -1.7765 -0.5511 -0.0937
H -5.5619 1.8356 -0.3989

Harmonic vibrations (cm^-1): 22, 34, 39, 76, 120, 154, 223, 230, 258, 311, 354, 414, 415, 420, 432, 492, 516, 550, 595, 623, 643, 701, 704, 725, 770, 815, 832, 836, 840, 862, 894, 912, 952, 965, 979, 982, 1000, 1018, 1033, 1044, 1099, 1119, 1123, 1149, 1172, 1188, 1199, 1228, 1272, 1299, 1315, 1329, 1338, 1350, 1357, 1435, 1492, 1529, 1532, 1611, 1640, 1645, 1648, 1712, 3167, 3178, 3184, 3186, 3190, 3193, 3204, 3210, 3211, 3213, 3216
Zero-point energy: 5.686 eV
Entropy at 298.15 K (vibrations below 60 cm^-1 counted as 60): 490.2 J/(mol K)
Rotational constants (GHz): 1.799, 0.142, 0.136